Bonds broken and formed (calculated, isolated molecules, 298.15 K, bond dissociation enthalpies in kcal/mol, ±0.6 kcal/mol)

C=Cc1ccc2cc(OC)oc2c1 + water, O -> methanol, CO + C=Cc1ccc2cc(O)oc2c1; broken C-O in C=Cc1ccc2cc(OC)oc2c1 44.9, O-H in water, O 118.6; formed C-O in methanol, CO 91.8, O-H in C=Cc1ccc2cc(O)oc2c1 66.7; ΔH 163.5 - 158.5 = 5.0 kcal/mol